Bond lengths and angles (computed, gas phase, atoms numbered as in the SMILES, hydrogens last):

**NC(=O)/C=C\C=N\CC(=O)O**

bond,length (Å)
N1-C2,1.359
C2=O3,1.218
C2-C4,1.489
C4=C5,1.342
C5-C6,1.459
C6=N7,1.277
N7-C8,1.450
C8-C9,1.522
C9=O10,1.198
C9-O11,1.339
N1-H12,1.001
N1-H13,1.003
C4-H14,1.083
C5-H15,1.083
C6-H16,1.087
C8-H17,1.092
C8-H18,1.091
O11-H19,0.973

angle,value (degrees)
N1-C2-O3,122.0
N1-C2-C4,113.6
O3-C2-C4,124.4
C2-C4-C5,125.5
C4-C5-C6,126.6
C5-C6-N7,118.3
C6-N7-C8,117.5
N7-C8-C9,110.8
C8-C9-O10,122.7
C8-C9-O11,114.6
O10-C9-O11,122.7

**NC(=O)/C=C/C=N/Cc1ccccc1**

bond,length (Å)
N1-C2,1.362
C2=O3,1.216
C2-C4,1.488
C4=C5,1.338
C5-C6,1.455
C6=N7,1.273
N7-C8,1.453
C8-C9,1.508
C9:C10,1.395
C10:C11,1.389
C11:C12,1.393
C12:C13,1.389
C13:C14,1.392
C14:C9,1.391
N1-H15,1.003
N1-H16,1.001
C4-H17,1.084
C5-H18,1.082
C6-H19,1.097
C8-H20,1.097
C8-H21,1.093
C10-H22,1.081
C11-H23,1.081
C12-H24,1.081
C13-H25,1.081
C14-H26,1.083

angle,value (degrees)
N1-C2-O3,122.4
N1-C2-C4,114.5
O3-C2-C4,123.1
C2-C4-C5,120.6
C4-C5-C6,122.1
C5-C6-N7,121.0
C6-N7-C8,116.8
N7-C8-C9,110.9
C8-C9-C10,120.6
C8-C9-C14,120.3
C10-C9-C14,119.1
C9-C10-C11,120.3
C10-C11-C12,120.3
C11-C12-C13,119.7

**NC(=O)/C=C/C=N\Cc1ccccc1**

bond,length (Å)
N1-C2,1.359
C2=O3,1.217
C2-C4,1.489
C4=C5,1.338
C5-C6,1.462
C6=N7,1.277
N7-C8,1.464
C8-C9,1.508
C9:C10,1.392
C10:C11,1.393
C11:C12,1.389
C12:C13,1.393
C13:C14,1.388
C14:C9,1.396
N1-H15,1.001
N1-H16,1.003
C4-H17,1.084
C5-H18,1.081
C6-H19,1.089
C8-H20,1.089
C8-H21,1.092
C10-H22,1.083
C11-H23,1.081
C12-H24,1.081
C13-H25,1.081
C14-H26,1.082

angle,value (degrees)
N1-C2-O3,122.6
N1-C2-C4,114.6
O3-C2-C4,122.8
C2-C4-C5,120.0
C4-C5-C6,121.6
C5-C6-N7,128.4
C6-N7-C8,119.2
N7-C8-C9,110.0
C8-C9-C10,120.9
C8-C9-C14,120.0
C10-C9-C14,119.1
C9-C10-C11,120.5
C10-C11-C12,120.0
C11-C12-C13,119.7

**NC(=O)/C=C\C=N/Cc1ccccc1**

bond,length (Å)
N1-C2,1.362
C2=O3,1.217
C2-C4,1.489
C4=C5,1.343
C5-C6,1.469
C6=N7,1.280
N7-C8,1.461
C8-C9,1.512
C9:C10,1.394
C10:C11,1.390
C11:C12,1.390
C12:C13,1.390
C13:C14,1.391
C14:C9,1.394
N1-H15,1.001
N1-H16,1.003
C4-H17,1.084
C5-H18,1.082
C6-H19,1.082
C8-H20,1.093
C8-H21,1.090
C10-H22,1.083
C11-H23,1.081
C12-H24,1.081
C13-H25,1.081
C14-H26,1.081

angle,value (degrees)
N1-C2-O3,121.9
N1-C2-C4,113.4
O3-C2-C4,124.7
C2-C4-C5,126.0
C4-C5-C6,126.1
C5-C6-N7,125.8
C6-N7-C8,118.9
N7-C8-C9,113.2
C8-C9-C10,119.7
C8-C9-C14,121.4
C10-C9-C14,118.9
C9-C10-C11,120.7
C10-C11-C12,120.0
C11-C12-C13,119.6